Calculated vibrations of CC(=O)OCC(=O)N(C)Cc1ccc(Cl)cc1, C12H14ClNO3 (isolated molecules, harmonic):

Vibrational wavenumbers, cm⁻¹: 28, 29, 42, 52, 71, 85, 98, 129, 138, 156, 190, 251, 277, 306, 315, 318, 343, 411, 415, 416, 458, 490, 545, 580, 598, 626, 641, 675, 692, 734, 814, 837, 843, 852, 866, 944, 970, 995, 1009, 1023, 1035, 1050, 1071, 1112, 1118, 1128, 1146, 1154, 1202, 1226, 1231, 1277, 1299, 1315, 1323, 1337, 1378, 1391, 1412, 1440, 1455, 1475, 1480, 1482, 1486, 1488, 1509, 1532, 1534, 1623, 1647, 1742, 1800, 3030, 3054, 3067, 3078, 3108, 3126, 3137, 3145, 3145, 3174, 3183, 3183, 3212, 3213
Zero-point energy: 646.0 kJ/mol
Entropy at 298.15 K (vibrations below 60 cm^-1 counted as 60): 562.0 J/(mol K)
Rotational constants (GHz): 0.740, 0.210, 0.177